## Proton affinities, computed (gas phase, 298.15 K, machine-learned potential, ±0.5 kcal/mol)

### O=CCOC(=O)C(O)S

ion formed	atom	proton affinity (kcal/mol)
O=CCOC(=[OH+])C(O)S	O	197.6
O=CCOC(=O)C([OH2+])S	O	193.1
O=CCOC(=O)C(O)[SH2+]	S	192.6
O=CC[OH+]C(=O)C(O)S	O	180.3

### CC(=O)C(O)COP(=O)(O)O

ion formed	atom	proton affinity (kcal/mol)
CC(=[OH+])C(O)COP(=O)(O)O	O	204.3